Calculated bond strengths (isolated molecules, 298.15 K, some bonds left out, machine-learned potential, ±1.9 kJ/mol)

**CC#CCOB(O)O**

bond,radicals formed,bond dissociation enthalpy (kJ/mol)
C-O,[CH2]C#CC + [O]B(O)O,345.2
C-H,CC#C[CH]OB(O)O + [H],358.8
C-H,[CH2]C#CCOB(O)O + [H],381.1
O-H,CC#CCOB([O])O + [H],500.2
C-C,[C]#CC + [CH2]OB(O)O,501.1
C-C,[CH3] + [C]#CCOB(O)O,527.0
B-O,CC#CC[O] + O[B]O,569.0
B-O,CC#CCO[B]O + [OH],630.3

**CC(=O)CCOB(O)O**

bond,radicals formed,bond dissociation enthalpy (kJ/mol)
C-C,[CH2]C(C)=O + [CH2]OB(O)O,347.2
C-C,C[C]=O + [CH2]COB(O)O,354.3
C-C,[CH3] + O=[C]CCOB(O)O,356.7
C-H,CC(=O)[CH]COB(O)O + [H],392.9
C-H,[CH2]C(=O)CCOB(O)O + [H],403.9
C-H,CC(=O)C[CH]OB(O)O + [H],404.8
C-O,[CH2]CC(C)=O + [O]B(O)O,406.4
O-H,CC(=O)CCOB([O])O + [H],496.1
B-O,CC(=O)CC[O] + O[B]O,571.9
B-O,CC(=O)CCO[B]O + [OH],621.4

**CC(=O)COB(O)O**

bond,radicals formed,bond dissociation enthalpy (kJ/mol)
C-C,C[C]=O + [CH2]OB(O)O,336.2
C-C,[CH3] + O=[C]COB(O)O,353.9
C-H,CC(=O)[CH]OB(O)O + [H],354.8
C-O,[CH2]C(C)=O + [O]B(O)O,374.8
C-H,[CH2]C(=O)COB(O)O + [H],402.3
O-H,CC(=O)COB([O])O + [H],503.3
B-O,CC(=O)C[O] + O[B]O,565.5
B-O,CC(=O)CO[B]O + [OH],633.6

**CC(=O)NCOB(O)O**

bond,radicals formed,bond dissociation enthalpy (kJ/mol)
C-C,[CH3] + O=[C]NCOB(O)O,378.8
C-O,[CH2]NC(C)=O + [O]B(O)O,400.0
C-H,[CH2]C(=O)NCOB(O)O + [H],412.8
C-N,C[C]=O + [NH]COB(O)O,413.2
C-N,CC([NH])=O + [CH2]OB(O)O,414.8
C-H,CC(=O)N[CH]OB(O)O + [H],416.5
N-H,CC(=O)[N]COB(O)O + [H],468.0
O-H,CC(=O)NCOB([O])O + [H],497.4
B-O,CC(=O)NC[O] + O[B]O,579.2
B-O,CC(=O)NCO[B]O + [OH],635.6

**CCCOB(O)O**

bond,radicals formed,bond dissociation enthalpy (kJ/mol)
C-C,[CH2]C + [CH2]OB(O)O,366.8
C-C,[CH3] + [CH2]COB(O)O,378.5
C-H,CC[CH]OB(O)O + [H],404.4
C-O,[CH2]CC + [O]B(O)O,406.2
C-H,C[CH]COB(O)O + [H],417.2
C-H,[CH2]CCOB(O)O + [H],425.1
O-H,CCCOB([O])O + [H],501.4
B-O,CCC[O] + O[B]O,568.2
B-O,CCCO[B]O + [OH],621.5

**COB(O)O**

bond,radicals formed,bond dissociation enthalpy (kJ/mol)
C-O,[CH3] + [O]B(O)O,396.2
C-H,[CH2]OB(O)O + [H],408.5
O-H,COB([O])O + [H],502.4
B-O,C[O] + O[B]O,568.1
B-O,CO[B]O + [OH],621.8

**COC(=O)COB(O)O**

bond,radicals formed,bond dissociation enthalpy (kJ/mol)
C-H,COC(=O)[CH]OB(O)O + [H],368.5
C-O,[CH3] + [O]C(=O)COB(O)O,368.8
C-C,CO[C]=O + [CH2]OB(O)O,373.8
C-O,[CH2]C(=O)OC + [O]B(O)O,378.3
C-O,C[O] + O=[C]COB(O)O,415.3
O-H,COC(=O)COB([O])O + [H],499.1
B-O,COC(=O)C[O] + O[B]O,575.5
B-O,COC(=O)CO[B]O + [OH],625.0

**COCCOB(O)O**

bond,radicals formed,bond dissociation enthalpy (kJ/mol)
C-O,[CH3] + [O]CCOB(O)O,354.1
C-C,[CH2]OC + [CH2]OB(O)O,356.1
C-O,C[O] + [CH2]COB(O)O,361.6
C-H,CO[CH]COB(O)O + [H],398.1
C-H,COC[CH]OB(O)O + [H],402.2
C-H,[CH2]OCCOB(O)O + [H],405.5
C-O,[CH2]COC + [O]B(O)O,407.9
O-H,COCCOB([O])O + [H],495.8
B-O,COCC[O] + O[B]O,570.6
B-O,COCCO[B]O + [OH],621.6